**Enthalpies of isomers of C13H18FN5O3, computed (gas phase, 298.15 K, ±0.3 kcal/mol)**

isomer	relative enthalpy (kcal/mol)
COC(=O)[C@H]1CCN[C@H](CNc2cnc(F)c(C(N)=O)n2)C1	1.2
COC(=O)[C@H]1CCN[C@@H](CNc2cnc(F)c(C(N)=O)n2)C1	0.0